Reaction energies, calculated (isolated molecules, 298.15 K, machine-learned potential, ±0.8 kcal/mol)

reaction	type	reaction enthalpy (kcal/mol)	ΔG (kcal/mol)
C#CCN=C(CCCl)OC + ethane, CC ⇌ CC#CCN=C(CCCl)OC + methane, C	reverse of the exchange of groups with methane	-7.3	-7.2
CC=CCN=C(CCCl)OC ⇌ CC#CCN=C(CCCl)OC + hydrogen, [H][H]	reverse of the hydrogenation of the C#C bond to C=C	39.2	29.6
CC#CCN=C(CCO)OC + hydrogen chloride, Cl ⇌ CC#CCN=C(CCCl)OC + water, O	reverse of the exchange of chlorine for hydroxyl	-5.6	-6.3
CC#CCNC(CCCl)OC ⇌ CC#CCN=C(CCCl)OC + hydrogen, [H][H]	reverse of the hydrogenation of the C=N bond	13.8	5.2
CC#CC(Cl)N=C(CCCl)OC + hydrogen chloride, Cl ⇌ CC#CCN=C(CCCl)OC + chlorine, ClCl	reverse of the chlorination of a saturated carbon	28.5	27.7
CC#CCN=C(OC)C(Cl)CCl + hydrogen chloride, Cl ⇌ CC#CCN=C(CCCl)OC + chlorine, ClCl	reverse of the chlorination of a saturated carbon	25.4	24.8
C=CC(=NCC#CC)OC + hydrogen chloride, Cl ⇌ CC#CCN=C(CCCl)OC	reverse of the loss of hydrogen chloride	-14.9	-4.0
CC#CCN=C(C)OC + chloroethane, CCCl ⇌ CC#CCN=C(CCCl)OC + methane, C	reverse of the exchange of groups with methane	-2.3	0.7
C#CCN=C(COc1ccccc1)OC + ethane, CC ⇌ CC#CCN=C(COc1ccccc1)OC + methane, C	reverse of the exchange of groups with methane	-8.0	-7.5
CC#CCN=C(COc1cccc([N+](=O)[O-])c1)OC + water, O ⇌ CC#CCN=C(COc1ccccc1)OC + nitric acid, O[N+](=O)[O-]	reverse of the nitration of the aromatic ring with nitric acid	30.3	28.6
CC=CCN=C(COc1ccccc1)OC ⇌ CC#CCN=C(COc1ccccc1)OC + hydrogen, [H][H]	reverse of the hydrogenation of the C#C bond to C=C	39.1	29.8
CC#CCN=C(COc1ccc(Cl)cc1)OC + hydrogen chloride, Cl ⇌ CC#CCN=C(COc1ccccc1)OC + chlorine, ClCl	reverse of the chlorination of the aromatic ring	29.9	28.9
CC#CCN=C(COc1ccc([N+](=O)[O-])cc1)OC + water, O ⇌ CC#CCN=C(COc1ccccc1)OC + nitric acid, O[N+](=O)[O-]	reverse of the nitration of the aromatic ring with nitric acid	32.5	30.5
CC#CCN=C(OC)C(Cl)Oc1ccccc1 + hydrogen chloride, Cl ⇌ CC#CCN=C(COc1ccccc1)OC + chlorine, ClCl	reverse of the chlorination of a saturated carbon	28.4	28.0
CC#CCN=C(C)OC + anisole, COc1ccccc1 ⇌ CC#CCN=C(COc1ccccc1)OC + methane, C	reverse of the exchange of groups with methane	-1.9	1.9
CC#CCN=C(COc1ccccc1)OCCl + hydrogen chloride, Cl ⇌ CC#CCN=C(COc1ccccc1)OC + chlorine, ClCl	reverse of the chlorination of a saturated carbon	27.3	26.9
CC#CCN=C(Cc1ccc([N+](=O)[O-])o1)OC + water, O ⇌ CC#CCN=C(Cc1ccco1)OC + nitric acid, O[N+](=O)[O-]	reverse of the nitration of the aromatic ring with nitric acid	26.1	24.3
CC#CCN=C(Cc1occc1[N+](=O)[O-])OC + water, O ⇌ CC#CCN=C(Cc1ccco1)OC + nitric acid, O[N+](=O)[O-]	reverse of the nitration of the aromatic ring with nitric acid	28.9	26.9
CC#CCN=C(Cc1cc(Cl)co1)OC + hydrogen chloride, Cl ⇌ CC#CCN=C(Cc1ccco1)OC + chlorine, ClCl	reverse of the chlorination of the aromatic ring	26.4	25.1
CC=CCN=C(Cc1ccco1)OC ⇌ CC#CCN=C(Cc1ccco1)OC + hydrogen, [H][H]	reverse of the hydrogenation of the C#C bond to C=C	39.9	29.9
CC#CCN=C(Cc1occc1Cl)OC + hydrogen chloride, Cl ⇌ CC#CCN=C(Cc1ccco1)OC + chlorine, ClCl	reverse of the chlorination of the aromatic ring	26.3	25.6
CC#CCN=C(OC)C(Cl)c1ccco1 + hydrogen chloride, Cl ⇌ CC#CCN=C(Cc1ccco1)OC + chlorine, ClCl	reverse of the chlorination of a saturated carbon	25.3	24.5
CC#CCN=COC + 2-ethylfuran, CCc1ccco1 ⇌ CC#CCN=C(Cc1ccco1)OC + methane, C	reverse of the exchange of groups with methane	-6.2	-3.0
CC#CCNC(Cc1ccco1)OC ⇌ CC#CCN=C(Cc1ccco1)OC + hydrogen, [H][H]	reverse of the hydrogenation of the C=N bond	14.3	5.6
CCCC(=NCc1ccncc1Cl)OC + hydrogen chloride, Cl ⇌ CCCC(=NCc1ccncc1)OC + chlorine, ClCl	reverse of the chlorination of the aromatic ring	29.4	28.7
CCCC(=NCc1ccnc([N+](=O)[O-])c1)OC + water, O ⇌ CCCC(=NCc1ccncc1)OC + nitric acid, O[N+](=O)[O-]	reverse of the nitration of the aromatic ring with nitric acid	28.9	27.6
CCCC(=NCc1ccncc1[N+](=O)[O-])OC + water, O ⇌ CCCC(=NCc1ccncc1)OC + nitric acid, O[N+](=O)[O-]	reverse of the nitration of the aromatic ring with nitric acid	27.5	25.6
CCC(Cl)C(=NCc1ccncc1)OC + hydrogen chloride, Cl ⇌ CCCC(=NCc1ccncc1)OC + chlorine, ClCl	reverse of the chlorination of a saturated carbon	28.2	27.5
CCCC(=NCc1ccncc1)OCCl + hydrogen chloride, Cl ⇌ CCCC(=NCc1ccncc1)OC + chlorine, ClCl	reverse of the chlorination of a saturated carbon	30.3	29.4
CCCC(NCc1ccncc1)OC ⇌ CCCC(=NCc1ccncc1)OC + hydrogen, [H][H]	reverse of the hydrogenation of the C=N bond	12.7	4.5
CCCC(=NCc1ccnc(Cl)c1)OC + hydrogen chloride, Cl ⇌ CCCC(=NCc1ccncc1)OC + chlorine, ClCl	reverse of the chlorination of the aromatic ring	31.2	30.4
ethane, CC + CCC(=NCc1ccncc1)OC ⇌ CCCC(=NCc1ccncc1)OC + methane, C	reverse of the exchange of groups with methane	-3.2	-1.9